# Conformers of N#C[C@H](O)[C@@H](CCc1nc[nH]n1)C(=O)c1csnn1, calculated (isolated molecules, atoms numbered as in the SMILES, hydrogens last, machine-learned potential, ±0.004 eV)

conformer: shape | energy above the lowest (eV)
1: C2-C3-O4-H21 -76°; C2-C3-C5-C6 179°; C3-C5-C6-C7 -69°; C5-C6-C7-C8 -49°; C6-C7-C8-N9 -87°; hydrogen bond O4-H···N12 2.01 Å | 0.000
2: C2-C3-O4-H21 -54°; C2-C3-C5-C6 97°; C3-C5-C6-C7 -89°; C5-C6-C7-C8 67°; C6-C7-C8-N9 -149°; hydrogen bond O4-H···N12 1.91 Å | 0.035
3: C2-C3-O4-H21 -78°; C2-C3-C5-C6 -95°; C3-C5-C6-C7 -174°; C5-C6-C7-C8 52°; C6-C7-C8-N9 -77°; hydrogen bond O4-H···N19 1.93 Å | 0.048
4: C2-C3-O4-H21 -62°; C2-C3-C5-C6 180°; C3-C5-C6-C7 171°; C5-C6-C7-C8 54°; C6-C7-C8-N9 -147° | 0.065
5: C2-C3-O4-H21 -175°; C2-C3-C5-C6 66°; C3-C5-C6-C7 -179°; C5-C6-C7-C8 174°; C6-C7-C8-N9 -66°; hydrogen bond O4-H···O14 2.00 Å | 0.115